# Reaction enthalpies from bond strengths, calculated (gas phase, 298.15 K, bond dissociation enthalpies in kcal/mol, ±0.5 kcal/mol)

Nc1ccoc1S + methane, C -> methanethiol, CS + Nc1ccoc1; broken S-C in Nc1ccoc1S 96.5, C-H in methane, C 104.7; formed S-C in methanethiol, CS 74.4, C-H in Nc1ccoc1 118.4; ΔH 201.2 - 192.8 = 8.4 kcal/mol

Nc1cn[nH]c1 + chloromethane, CCl -> methylamine, CN + Clc1cn[nH]c1; broken N-C in Nc1cn[nH]c1 106.1, C-Cl in chloromethane, CCl 83.6; formed N-C in methylamine, CN 84.2, C-Cl in Clc1cn[nH]c1 101.0; ΔH 189.7 - 185.2 = 4.5 kcal/mol

Nc1cnn(C=NO)n1 + chloromethane, CCl -> Cn1ncc(N)n1 + ON=CCl; broken N-C in Nc1cnn(C=NO)n1 88.1, C-Cl in chloromethane, CCl 83.6; formed N-C in Cn1ncc(N)n1 82.1, C-Cl in ON=CCl 89.8; ΔH 171.7 - 171.9 = -0.2 kcal/mol

Nc1cnncn1 + chlorine, ClCl -> hydrogen chloride, Cl + Nc1cnnc(Cl)n1; broken H-C in Nc1cnncn1 109.5, Cl-Cl in chlorine, ClCl 57.8; formed H-Cl in hydrogen chloride, Cl 103.0, C-Cl in Nc1cnnc(Cl)n1 93.4; ΔH 167.3 - 196.4 = -29.1 kcal/mol

Nc1cnns1 + chloromethane, CCl -> CNc1cnns1 + hydrogen chloride, Cl; broken N-H in Nc1cnns1 88.7, C-Cl in chloromethane, CCl 83.6; formed N-C in CNc1cnns1 71.1, H-Cl in hydrogen chloride, Cl 103.0; ΔH 172.3 - 174.1 = -1.8 kcal/mol